Calculated bond dissociation enthalpies of CS(=O)(=O)CP(=O)(O)O (isolated molecules, 298.15 K, ±2 kJ/mol)

{"bond": "C-S", "radicals_formed": "methyl radical, [CH3] + O=[S](=O)CP(=O)(O)O", "bond_dissociation_enthalpy_kj_per_mol": 321}
{"bond": "C-S", "radicals_formed": "C[S](=O)=O + [CH2]P(=O)(O)O", "bond_dissociation_enthalpy_kj_per_mol": 311}
{"bond": "C-P", "radicals_formed": "[CH2]S(C)(=O)=O + O=[P](O)O", "bond_dissociation_enthalpy_kj_per_mol": 406}
{"bond": "O-P", "radicals_formed": "CS(=O)(=O)C[P](=O)O + hydroxyl radical, [OH]", "bond_dissociation_enthalpy_kj_per_mol": 514}
{"bond": "C-H", "radicals_formed": "[CH2]S(=O)(=O)CP(=O)(O)O + hydrogen atom, [H]", "bond_dissociation_enthalpy_kj_per_mol": 438}
{"bond": "C-H", "radicals_formed": "CS(=O)(=O)[CH]P(=O)(O)O + hydrogen atom, [H]", "bond_dissociation_enthalpy_kj_per_mol": 432}
{"bond": "O-H", "radicals_formed": "CS(=O)(=O)CP([O])(=O)O + hydrogen atom, [H]", "bond_dissociation_enthalpy_kj_per_mol": 491}